Calculated heats of reaction (isolated molecules, 298.15 K, from a machine-learned potential, ±3 kJ/mol):

reaction	heat of reaction (kJ/mol)	Gibbs energy of reaction (kJ/mol)
CC(=O)OCSCc1ccncc1 + methane, C → CSCOC(C)=O + Cc1ccncc1	18	2
CC(=O)OCSCc1ccncc1 + chlorine, ClCl → CC(=O)OCSCc1ccnc(Cl)c1 + hydrogen chloride, Cl	-130	-126
CC(C)(C)CSCC(C)(C)C + chlorine, ClCl → CC(C)(C)CSCC(C)(C)CCl + hydrogen chloride, Cl	-125	-123
CC(C)(C)CSCC(C)(C)C + hydrogen peroxide, OO → CC(C)(C)CS(=O)CC(C)(C)C + water, O	-213	-210
CC(C)(C)CSCC1CC1 + chlorine, ClCl → CC(C)(C)CSC(Cl)C1CC1 + hydrogen chloride, Cl	-126	-125
CC(C)(C)CSCC1CC1 + methane, C → methylcyclopropane, CC1CC1 + CSCC(C)(C)C	16	5
CC(C)(C)CSCCN + hydrogen peroxide, OO → CC(C)(C)CS(=O)CCN + water, O	-218	-211
CC(C)(C)CSCCN + chlorine, ClCl → CC(C)(C)C(Cl)SCCN + hydrogen chloride, Cl	-124	-121